**Reaction energies (calculated, isolated molecules, 298.15 K, ±0.6 kcal/mol)**

reaction	type	heat of reaction (kcal/mol)	ΔG (kcal/mol)
[N-]=[N+]=Nc1ccco1 (2-azidofuran) + ClCl (chlorine) = [N-]=[N+]=Nc1ccc(Cl)o1 + Cl (hydrogen chloride)	chlorination of the aromatic ring	-25.7	-25.4
[N-]=[N+]=Nc1ccco1 (2-azidofuran) + ClCl (chlorine) = [N-]=[N+]=Nc1cc(Cl)co1 + Cl (hydrogen chloride)	chlorination of the aromatic ring	-25.7	-25.2